Calculated conformers (gas phase, atoms numbered as in the SMILES, hydrogens last, from a machine-learned potential, ±0.004 eV)

CSc1cnc2c(n1)C[C@@H](N(C)C)CC[C@H]2CO:

conformer	shape	energy above the lowest (eV)
1	C1-S2-C3-C4 179°; C9-C10-N11-C12 -163°; C15-C16-C17-O18 60°; C16-C17-O18-H39 63°; hydrogen bond O18-H···N5 2.07 Å	0.000
2	C1-S2-C3-C4 -179°; C9-C10-N11-C12 168°; C15-C16-C17-O18 -165°; C16-C17-O18-H39 -61°; hydrogen bond O18-H···N5 2.01 Å	0.072
3	C1-S2-C3-C4 -179°; C9-C10-N11-C12 64°; C15-C16-C17-O18 -166°; C16-C17-O18-H39 -62°; hydrogen bond O18-H···N5 2.01 Å	0.072
4	C1-S2-C3-C4 180°; C9-C10-N11-C12 71°; C15-C16-C17-O18 -53°; C16-C17-O18-H39 -66°	0.119
5	C1-S2-C3-C4 179°; C9-C10-N11-C12 -163°; C15-C16-C17-O18 -163°; C16-C17-O18-H39 -32°	0.129

CSc1cnc2c(n1)CC[C@@H]2C(F)F:

conformer	shape	energy above the lowest (eV)
1	C1-S2-C3-C4 -178°; C10-C11-C12-F13 -50°	0.000
2	C1-S2-C3-C4 -179°; C10-C11-C12-F13 63°	0.020
3	C1-S2-C3-C4 -179°; C10-C11-C12-F13 -176°	0.088
4	C1-S2-C3-C4 179°; C10-C11-C12-F13 170°	0.089